**Bonds broken and formed (calculated, isolated molecules, 298.15 K, bond dissociation enthalpies in kcal/mol, from a machine-learned potential, ±0.5 kcal/mol)**

CCc1ccc(Br)o1 + [H][H] (hydrogen) → CC (ethane) + Brc1ccco1 (2-bromofuran); broken C-C in CCc1ccc(Br)o1 112.6, H-H in [H][H] (hydrogen) 104.1; formed C-H in CC (ethane) 101.0, C-H in Brc1ccco1 (2-bromofuran) 120.5; ΔH 216.7 - 221.5 = -4.8 kcal/mol

C=CCC=NCC1CC1 + O (water) → C=CCC=NO + CC1CC1 (methylcyclopropane); broken N-C in C=CCC=NCC1CC1 72.7, O-H in O (water) 118.6; formed N-O in C=CCC=NO 61.7, C-H in CC1CC1 (methylcyclopropane) 98.5; ΔH 191.3 - 160.2 = 31.1 kcal/mol

CC(CBr)CCN + S (hydrogen sulfide) → CC(CS)CBr + CN (methylamine); broken C-C in CC(CBr)CCN 82.9, S-H in S (hydrogen sulfide) 90.9; formed C-S in CC(CS)CBr 75.8, C-H in CN (methylamine) 92.7; ΔH 173.8 - 168.5 = 5.3 kcal/mol

Cn1ccc(C(N)=O)n1 + O (water) → Cn1ccc(O)n1 + NC=O (formamide); broken C-C in Cn1ccc(C(N)=O)n1 108.8, O-H in O (water) 118.6; formed C-O in Cn1ccc(O)n1 117.2, C-H in NC=O (formamide) 93.8; ΔH 227.4 - 211.0 = 16.4 kcal/mol